## Geometry and vibrations (calculated, isolated molecules, Å, at the energy minimum)

### N#C[C@H](CCO)c1ccc([N+](=O)[O-])cc1, C10H10N2O3

Vibrational wavenumbers, cm⁻¹: 26, 45, 55, 58, 102, 141, 156, 173, 233, 248, 286, 325, 343, 374, 417, 477, 511, 521, 538, 571, 638, 693, 707, 762, 773, 854, 858, 868, 891, 924, 962, 988, 1000, 1036, 1073, 1094, 1118, 1126, 1135, 1178, 1203, 1223, 1258, 1283, 1312, 1334, 1344, 1371, 1381, 1387, 1451, 1459, 1480, 1532, 1536, 1588, 1651, 1657, 2292, 3021, 3053, 3067, 3080, 3112, 3184, 3193, 3236, 3236, 3864
Zero-point energy: 120.2 kcal/mol
Entropy at 298.15 K (vibrations below 60 cm^-1 counted as 60): 499.2 J/(mol K)
Rotational constants (GHz): 1.521, 0.266, 0.238

25
N#C[C@H](CCO)c1ccc([N+](=O)[O-])cc1
H 1.1571 1.8649 0.7005
C 0.4649 1.6888 -1.7214
H 0.8731 -2.9633 1.7547
H 2.0605 0.9882 2.8467
O 2.5285 -0.7262 4.4366
C 0.4085 -1.4198 0.3174
C -0.1434 0.4354 -1.2652
C -1.6629 0.6253 -1.0993
H -1.9420 1.9553 -2.7646
O 1.9720 -2.7390 3.8595
H -2.4366 0.2144 -4.1786
C 1.5935 0.3327 2.1292
C 1.5007 -1.0228 2.3957
C 1.0803 0.8109 0.9302
C -2.3409 1.0065 -2.3959
N 0.9069 2.7003 -2.0660
C 0.4843 -0.0585 0.0197
H -2.0779 -0.3153 -0.7364
H -0.0486 -2.0984 -0.3907
H -3.4127 1.1260 -2.2232
C 0.9173 -1.9144 1.5087
O -2.0897 -0.0411 -3.3230
H -1.8520 1.3896 -0.3445
H 0.0162 -0.3042 -2.0509
N 2.0426 -1.5352 3.6609

### CC(C)(C)CCN=[N+]=[N-], C6H13N3

Vibrational wavenumbers, cm⁻¹: 32, 58, 103, 184, 218, 234, 272, 284, 327, 336, 341, 413, 432, 487, 574, 682, 771, 784, 937, 943, 951, 955, 961, 993, 1038, 1087, 1099, 1213, 1236, 1281, 1291, 1308, 1340, 1354, 1403, 1405, 1406, 1432, 1486, 1488, 1493, 1495, 1513, 1516, 1517, 1526, 2170, 3016, 3024, 3025, 3030, 3045, 3067, 3100, 3101, 3103, 3105, 3106, 3109, 3140
Zero-point energy: 120.6 kcal/mol
Entropy at 298.15 K (vibrations below 60 cm^-1 counted as 60): 419.3 J/(mol K)
Rotational constants (GHz): 3.171, 0.789, 0.745

22
CC(C)(C)CCN=[N+]=[N-]
C -0.3928 -0.6560 0.2624
H 1.3664 -0.0808 -0.8291
H -2.3821 -0.9515 1.0560
H -2.3598 -0.2113 -0.5459
H -0.8224 -2.7734 0.4291
C 0.3054 -0.6065 1.6207
H 1.3545 -0.8925 1.5292
H -0.8473 -2.1664 -1.2291
H 0.2612 0.3874 2.0659
H -0.7156 2.1208 -0.4611
H 0.7199 1.9423 0.5454
H 0.6934 -2.4140 -0.4021
C 0.2982 1.7334 -0.4400
C -0.3387 -2.0874 -0.2674
H -1.9474 0.7440 0.8824
H -0.1244 0.0996 -1.7393
N 3.3702 2.2474 -1.5419
C 0.3241 0.2452 -0.7534
N 2.2405 2.3365 -1.4575
H -0.1721 -1.2983 2.3156
N 1.0229 2.5208 -1.4607
C -1.8542 -0.2393 0.4209

### Cc1nncnc1C[C@H]1SC[C@@](C)(N(C)C)S1, C11H18N4S2

Vibrational wavenumbers, cm⁻¹: 32, 46, 57, 92, 100, 110, 144, 163, 181, 217, 230, 259, 260, 274, 280, 314, 329, 362, 382, 391, 413, 424, 435, 447, 472, 545, 554, 583, 629, 636, 667, 745, 754, 777, 784, 852, 919, 924, 936, 958, 972, 994, 1016, 1040, 1058, 1065, 1070, 1085, 1098, 1121, 1139, 1155, 1183, 1192, 1201, 1227, 1236, 1260, 1284, 1295, 1313, 1316, 1348, 1368, 1406, 1414, 1438, 1452, 1466, 1479, 1481, 1489, 1494, 1497, 1498, 1506, 1512, 1522, 1526, 1572, 1591, 2961, 2972, 3042, 3043, 3059, 3075, 3077, 3086, 3095, 3112, 3120, 3124, 3130, 3132, 3136, 3150, 3155, 3203
Zero-point energy: 181.2 kcal/mol
Entropy at 298.15 K (vibrations below 60 cm^-1 counted as 60): 557.4 J/(mol K)
Rotational constants (GHz): 0.798, 0.255, 0.233

35
Cc1nncnc1C[C@H]1SC[C@@](C)(N(C)C)S1
C -2.3088 -0.8295 -0.8013
C 1.3714 1.0911 -0.2711
C -1.0608 1.1964 -1.4240
H -2.0347 2.0638 0.8324
H -1.5740 2.5354 -3.0446
C -0.2061 0.3492 -2.3623
H -0.7525 -0.4972 -2.7754
N 2.8270 -2.7227 1.9433
S 0.1625 2.3590 -0.7103
C 4.3827 -1.0739 1.7377
C 0.4724 -2.3029 1.6857
H 5.4296 -0.8062 1.7562
H 1.3953 1.4439 1.8375
S 1.2289 -0.2901 -1.4703
H -2.5637 2.7609 -1.6030
C 1.2184 0.5977 1.1716
H -0.0011 -2.0562 0.7358
H 2.3563 1.5375 -0.3959
H -3.4911 1.3980 0.0614
C 1.8862 -1.8144 1.7034
H -2.7527 -1.3094 0.0694
H -2.7304 0.5483 1.4132
H 0.2030 0.2377 1.3087
N -1.6494 0.3877 -0.3536
H -0.1122 -1.8375 2.4798
C -2.5283 1.1447 0.5242
H -3.1129 -0.6540 -1.5299
H 0.4714 -3.3794 1.8299
H 0.1257 0.9794 -3.1837
C 2.2315 -0.4656 1.4765
C -2.0710 2.0177 -2.2269
N 3.5029 -0.0958 1.4947
N 4.1084 -2.3495 1.9610
H -1.5886 -1.5253 -1.2255
H -2.8355 1.3615 -2.6447